# Electron affinities of radicals (computed, gas phase, 298.15 K, ±0.5 kcal/mol)

| radical | anion | electron affinity (kcal/mol) |
| --- | --- | --- |
| O=C(O)[C](Br)C[SiH3] | O=C(O)[C-](Br)C[SiH3] | 46.8 |
| [NH]C(=O)C1CCCC1C(N)=O | [NH-]C(=O)C1CCCC1C(N)=O | 81.4 |
| NC(=O)[C]1CCCC1C(N)=O | NC(=O)[C-]1CCCC1C(N)=O | 43.3 |
| CCCOC(=O)[N]CC(=O)O | CCCOC(=O)[N-]CC(=O)O | 83.0 |
| CCCOC(=O)N[CH]C(=O)O | CCCOC(=O)N[CH-]C(=O)O | 38.5 |
| CCCOC(=O)NCC([O])=O | CCCOC(=O)NCC(=O)[O-] | 92.0 |
| [O]CC=CC1CC1 | [O-]CC=CC1CC1 | 45.4 |